## Conformers, calculated (isolated molecules, atoms numbered as in the SMILES, hydrogens last, from a machine-learned potential, ±0.1 kcal/mol)

### C1CC[C@@H]2[C@@H](OC[C@@H]3CCCN3)CN[C@@H]2CC1

conformer	shape	relative energy (kcal/mol)
1	C4-C5-O6-C7 -172°; C5-O6-C7-C8 75°; O6-C7-C8-C9 171°	0.00
2	C4-C5-O6-C7 -176°; C5-O6-C7-C8 91°; O6-C7-C8-C9 53°	0.36
3	C4-C5-O6-C7 -173°; C5-O6-C7-C8 177°; O6-C7-C8-C9 54°	0.58
4	C4-C5-O6-C7 -146°; C5-O6-C7-C8 -66°; O6-C7-C8-C9 -157°	1.08
5	C4-C5-O6-C7 -73°; C5-O6-C7-C8 179°; O6-C7-C8-C9 59°	1.14

### C1CC[C@@H]2[C@H](CC1)NC[C@@H]2OC[C@@H]1CCCN1

conformer	shape	relative energy (kcal/mol)
1	C9-C10-O11-C12 141°; C10-O11-C12-C13 -177°; O11-C12-C13-C14 -60°	0.00
2	C9-C10-O11-C12 172°; C10-O11-C12-C13 -176°; O11-C12-C13-C14 -179°	0.72
3	C9-C10-O11-C12 -45°; C10-O11-C12-C13 -169°; O11-C12-C13-C14 -65°	0.84
4	C9-C10-O11-C12 167°; C10-O11-C12-C13 -180°; O11-C12-C13-C14 -65°	1.38
5	C9-C10-O11-C12 171°; C10-O11-C12-C13 168°; O11-C12-C13-C14 55°	1.42

### C1CC[C@@H]2NC[C@@H]3CCC[C@@H]3[C@@H]2NC1

conformer	shape	relative energy (kcal/mol)
1	C3 on C4 equatorial; C8 on C7 axial; C10 on C11 equatorial; N13 on C12 axial	0.00
2	differs in other angles	0.15
3	C3 on C4 equatorial; C8 on C7 axial; C10 on C11 equatorial; N13 on C12 axial	0.52
4	C3 on C4 equatorial; C8 on C7 axial; C10 on C11 equatorial; N13 on C12 axial	2.28
5	differs in other angles	4.36

### C1CC[C@@H]2NC[C@@H]3CCC[C@H]3[C@@H]2NC1

conformer	shape	relative energy (kcal/mol)
1	C3 on C4 axial; C8 on C7 equatorial; C10 on C11 equatorial; N13 on C12 equatorial	0.00
2	differs in other angles	0.56
3	differs in other angles	3.71

### C1CC[C@@H]2NC[C@H]3CCC[C@@H]3[C@@H]2NC1

conformer	shape	relative energy (kcal/mol)
1	C3 on C4 equatorial; C8 on C7 equatorial; C10 on C11 equatorial; N13 on C12 axial	0.00
2	C3 on C4 equatorial; C8 on C7 equatorial; C10 on C11 equatorial; N13 on C12 axial	1.49
3	C3 on C4 equatorial; C8 on C7 equatorial; C10 on C11 equatorial; N13 on C12 axial	4.53
4	C3 on C4 equatorial; C8 on C7 equatorial; C10 on C11 equatorial; N13 on C12 axial	5.52
5	differs in other angles	7.17

### C1CC[C@@H]2[C@@H]3CCCCN[C@@H]3CN[C@@H]2CC1

conformer	shape	relative energy (kcal/mol)
1	C3 on C4 equatorial; C6 on C5 axial; N10 on C11 equatorial; C15 on C14 axial	0.00
2	differs in other angles	1.77
3	differs in other angles	3.04
4	differs in other angles	4.09
5	C3 on C4 equatorial; C6 on C5 axial; N10 on C11 equatorial; C15 on C14 axial	4.99